# Geometry (computed, gas phase, Å, at the energy minimum)

50
C14H26N8O2
H 0.568 -3.662 -1.674
H 1.637 2.225 -0.064
H 2.871 -0.012 -0.651
C 0.556 -0.128 1.431
H -2.004 0.960 -0.091
C 0.509 -3.791 -0.594
H -1.793 1.029 -3.126
H -3.830 -1.719 -2.103
H -0.652 -0.240 -1.824
H 2.196 -2.520 1.990
H 4.479 0.519 1.287
N -3.546 1.365 -2.117
H -0.524 -3.583 -0.275
C -1.080 1.410 -0.491
H 4.630 0.677 2.965
O -3.294 -0.945 -2.304
H -1.178 0.828 2.176
N -5.446 1.467 -1.178
C -0.198 1.148 1.807
C 2.538 -0.700 0.132
C 2.758 0.300 2.391
N 2.009 0.034 1.280
H -1.782 3.197 -1.176
C 1.372 -1.557 -0.372
H 0.380 -0.840 2.240
H -0.732 -1.392 0.240
C 0.138 -0.749 0.091
C -0.416 2.146 0.673
C -3.999 0.123 -1.931
H 0.661 3.627 -0.500
H 0.313 1.616 2.646
C -2.249 1.862 -2.597
N -4.487 2.204 -1.615
H 3.379 -1.330 0.416
N 4.129 0.268 2.195
H 0.487 -3.003 1.945
H 1.761 -4.200 1.687
C 1.476 -3.167 1.493
C -0.185 0.288 -0.990
C 0.856 2.898 0.284
O 2.270 0.518 3.488
N -5.176 0.143 -1.361
H -2.461 2.661 -3.301
H 1.247 3.423 1.156
N 1.490 -2.945 0.057
N -1.387 2.351 -1.568
H 1.387 -1.590 -1.463
H -1.137 2.887 1.035
H 0.724 -4.833 -0.359
H 0.734 0.733 -1.378
SMILES: C[C@@H]1C[C@H]2[C@@H](C[C@@H]1NCn1nnnc1O)[C@H](N(C)C)CN2C(N)=O

40
C14H20N4O2
C -0.476 0.224 0.272
H -1.549 1.042 3.076
H 1.981 -0.859 -2.470
C -0.438 -2.942 1.237
H 2.357 1.294 -1.304
H 0.285 -0.456 -2.716
H -0.378 3.907 -0.835
C -0.779 0.809 2.344
N 0.193 -4.257 -0.560
H -1.972 -0.778 1.480
N 0.765 2.752 -2.924
C -0.140 -1.730 2.064
N 0.417 -3.230 0.247
C 0.406 2.092 -1.616
C 1.286 -0.033 -2.605
H -1.104 -0.003 -0.591
C 0.989 0.106 -0.115
C 0.412 3.202 -0.567
O -0.113 2.852 -3.768
H -2.271 -3.517 2.232
H -2.576 -5.452 0.625
O 1.910 3.156 -3.055
C -0.915 -0.515 1.568
H 1.240 -0.941 -0.287
H 1.360 3.737 -0.637
N -0.866 -5.029 -0.420
H 1.544 0.476 -3.533
H 0.199 0.891 2.823
H 1.615 0.435 0.716
C -1.568 -3.722 1.437
C -0.795 1.571 0.999
C 0.209 2.701 0.862
H 0.931 -1.538 2.037
H -0.101 3.538 1.490
H -0.607 1.740 -1.789
H 1.166 2.366 1.262
C -1.736 -4.774 0.565
H -1.802 1.912 0.751
C 1.344 0.900 -1.396
H -0.423 -1.926 3.101
SMILES: C[C@@H]1C[C@@H]2[C@H](CC[C@H]1[N+](=O)[O-])C[C@@H]2Cc1ccnnn1